Distorted molecules, computed positions (Å), displacements from the relaxed shape (Å), forces (kcal/mol/Å, ±0.2) and work on the way back, half of force times distance (kcal/mol). Atoms in the order of the SMILES, hydrogens last

OCC#CCl:

{"atoms": ["O", "C", "C", "C", "Cl", "H", "H", "H"],
 "positions": [[1.308, -0.57, -0.936], [0.891, 0.119, 0.218], [-0.577, 0.025, 0.343], [-1.749, 0.013, 0.455], [-3.433, -0.055, 0.587], [0.953, -0.495, -1.66], [1.185, 1.118, -0.008], [1.39, -0.288, 1.025]],
 "displacements": [[-0.045, 0.108, -0.023], [-0.005, -0.007, 0.059], [-0.019, -0.047, 0.009], [0.009, -0.018, 0.015], [-0.048, -0.021, -0.013], [0.091, -0.065, 0.039], [-0.017, -0.048, -0.038], [0.004, -0.033, -0.026]],
 "forces": [[170.5, -72.2, 268.7], [-48.6, 10.2, -78.1], [75.0, 8.3, 5.9], [-103.5, -4.3, 7.7], [34.8, 1.5, -2.7], [-151.0, 46.3, -257.3], [0.5, 26.9, 20.0], [22.2, -16.8, 35.8]],
 "work": [[10.8], [2.2], [0.9], [0.4], [0.8], [13.4], [1.0], [0.1]]}

Sum of the work: 29.7 kcal/mol. Energy above the relaxed shape: 28.5 kcal/mol

O=[N+]([O-])C/C=C/c1ccc(Cl)cc1:

{"atoms": ["O", "N", "O", "C", "C", "C", "C", "C", "C", "C", "Cl", "C", "C", "H", "H", "H", "H", "H", "H", "H", "H"],
 "positions": [[-2.861, 2.739, 1.747], [-3.154, 1.616, 1.67], [-3.734, 0.94, 2.533], [-3.025, 0.869, 0.391], [-1.558, 0.765, 0.149], [-0.903, -0.258, 0.033], [0.519, -0.456, -0.356], [1.273, -1.727, -0.181], [2.577, -2.089, -0.564], [3.221, -0.889, -0.896], [5.053, -1.257, -1.199], [2.654, 0.367, -0.943], [1.503, 0.508, -0.616], [-3.383, -0.062, 0.474], [-3.586, 1.48, -0.405], [-1.115, 1.759, -0.171], [-1.42, -1.367, 0.133], [0.464, -2.445, 0.067], [2.923, -2.859, -0.554], [3.481, 1.041, -0.952], [1.081, 1.523, -0.619]],
 "displacements": [[-0.032, -0.021, 0.031], [0.043, 0.018, -0.008], [-0.013, -0.048, -0.06], [-0.055, 0.007, 0.006], [-0.046, -0.046, 0.067], [-0.055, 0.088, 0.026], [-0.059, 0.06, -0.066], [0.153, 0.075, 0.087], [0.111, -0.065, -0.036], [-0.061, 0.052, -0.079], [0.092, -0.059, -0.055], [-0.116, 0.015, -0.093], [0.078, -0.049, -0.028], [0.022, 0.06, -0.04], [-0.065, 0.043, -0.047], [-0.094, -0.005, -0.108], [-0.024, -0.101, -0.046], [-0.015, 0.198, 0.107], [0.043, 0.162, -0.047], [0.059, -0.14, 0.129], [0.042, -0.043, 0.001]],
 "forces": [[33.2, 82.6, 4.1], [-73.6, -100.4, 3.8], [12.1, 11.0, 8.5], [39.7, 86.6, -39.7], [-85.0, 209.7, -28.6], [97.6, -253.3, -22.9], [95.8, -53.3, 25.6], [-118.7, -13.2, -15.1], [-192.1, 437.6, 0.5], [65.7, -92.7, -10.5], [-45.7, 25.8, 2.7], [307.6, -60.7, -48.0], [-326.5, 113.0, 52.5], [-42.1, -71.4, 16.2], [23.3, -20.2, 27.6], [-5.1, -25.8, 19.4], [24.1, 65.5, 1.8], [28.1, -13.3, 3.6], [160.8, -362.1, 9.1], [-8.1, 33.9, -13.2], [9.0, 0.7, 2.5]],
 "work": [[1.3], [2.5], [0.6], [0.9], [3.8], [14.1], [5.3], [10.2], [24.9], [4.0], [2.9], [16.1], [16.2], [2.9], [1.8], [0.7], [3.6], [1.3], [26.1], [3.5], [-0.2]]}

Sum of the work: 142.8 kcal/mol. Energy above the relaxed shape: 129.6 kcal/mol

O=C(Cl)CCC(=O)c1ccc(Cl)cc1:

{"atoms": ["O", "C", "Cl", "C", "C", "C", "O", "C", "C", "C", "C", "Cl", "C", "C", "H", "H", "H", "H", "H", "H", "H", "H"],
 "positions": [[2.183, 2.523, -0.999], [1.183, 3.11, -1.364], [1.141, 4.867, -1.519], [-0.135, 2.477, -1.793], [-0.163, 1.042, -1.417], [-0.253, 0.804, 0.077], [-0.356, 1.781, 0.849], [-0.201, -0.568, 0.615], [-0.25, -0.738, 1.966], [-0.196, -2.002, 2.528], [-0.164, -3.188, 1.697], [-0.141, -4.722, 2.365], [-0.112, -2.988, 0.318], [-0.167, -1.68, -0.232], [-0.934, 3.051, -1.321], [-0.23, 2.61, -2.829], [-1.056, 0.523, -1.869], [0.679, 0.489, -1.802], [-0.27, 0.133, 2.625], [-0.194, -2.178, 3.621], [-0.128, -3.865, -0.351], [-0.145, -1.559, -1.308]],
 "displacements": [[0.038, -0.024, 0.0], [0.015, -0.002, -0.005], [-0.006, -0.019, 0.005], [0.0, -0.011, -0.019], [0.018, 0.026, 0.002], [-0.004, -0.009, -0.006], [-0.011, 0.014, 0.02], [0.011, 0.009, -0.002], [-0.015, 0.018, -0.036], [0.015, 0.026, -0.021], [0.004, -0.059, -0.002], [0.005, -0.003, -0.009], [0.03, -0.012, -0.002], [-0.005, 0.014, -0.017], [0.007, 0.008, -0.021], [-0.005, -0.029, 0.022], [0.002, -0.025, 0.002], [-0.016, -0.008, 0.008], [0.002, 0.015, -0.012], [0.034, -0.002, 0.003], [-0.023, -0.019, -0.034], [-0.005, 0.02, -0.018]],
 "forces": [[-46.0, 27.7, -16.5], [32.6, -28.6, 9.9], [3.0, 1.2, 1.0], [14.3, 15.9, 38.5], [-32.3, -37.4, 0.8], [1.1, 55.4, 28.9], [2.7, -40.4, -32.8], [-6.9, -3.5, -42.6], [7.4, -7.2, 49.3], [-2.9, -45.1, 4.6], [4.7, 76.7, -4.8], [0.2, -22.0, 10.6], [-12.1, -0.7, -19.1], [7.7, -21.1, 17.3], [1.5, -2.9, 0.4], [-1.3, 4.9, -35.3], [15.0, 13.3, 7.3], [10.7, -0.6, -3.6], [-1.2, -6.2, -8.0], [-1.2, 8.7, -18.4], [3.4, 13.8, 9.5], [-0.4, -2.0, 2.8]],
 "work": [[1.2], [-0.2], [0.0], [0.5], [0.8], [0.3], [0.6], [0.0], [1.0], [0.7], [2.2], [0.0], [0.2], [0.3], [0.0], [0.5], [0.1], [0.1], [0.0], [0.1], [0.3], [0.0]]}

Sum of the work: 8.7 kcal/mol. Energy above the relaxed shape: 8.9 kcal/mol

O=C(/C=C\C(F)(F)F)CCCO:

{"atoms": ["O", "C", "C", "C", "C", "F", "F", "F", "C", "C", "C", "O", "H", "H", "H", "H", "H", "H", "H", "H", "H"],
 "positions": [[-0.747, 0.528, -1.362], [-0.368, 0.038, 0.085], [-1.504, 0.073, 0.821], [-2.353, -0.924, 1.051], [-2.397, -2.205, 0.287], [-2.383, -3.251, 1.126], [-1.362, -2.354, -0.545], [-3.514, -2.304, -0.439], [0.949, -0.215, 0.17], [2.016, 0.382, -0.733], [2.28, 1.843, -0.403], [1.088, 2.608, -0.304], [-1.552, 0.953, 1.454], [-3.092, -0.858, 1.837], [1.09, 0.089, 1.209], [0.983, -1.307, 0.161], [2.951, -0.171, -0.623], [1.7, 0.281, -1.772], [2.755, 1.924, 0.573], [2.959, 2.277, -1.142], [0.588, 2.483, -1.115]],
 "displacements": [[0.0, 0.0, 0.0], [0.087, -0.113, 0.334], [0.0, 0.0, 0.0], [0.0, 0.0, 0.0], [0.0, 0.0, 0.0], [0.0, 0.0, 0.0], [0.0, 0.0, 0.0], [0.0, 0.0, 0.0], [0.0, 0.0, 0.0], [0.0, 0.0, 0.0], [0.0, 0.0, 0.0], [0.0, 0.0, 0.0], [0.0, 0.0, 0.0], [0.0, 0.0, 0.0], [0.0, 0.0, 0.0], [0.0, 0.0, 0.0], [0.0, 0.0, 0.0], [0.0, 0.0, 0.0], [0.0, 0.0, 0.0], [0.0, 0.0, 0.0], [0.0, 0.0, 0.0]],
 "forces": [[30.3, -48.4, 151.1], [-89.2, 100.1, -305.1], [-39.7, -6.8, 78.7], [-12.4, -6.6, 1.3], [4.0, -2.1, -0.4], [-0.7, -0.8, 1.0], [-0.4, -1.2, 1.2], [1.2, 1.5, 1.7], [96.5, -29.7, 57.6], [-9.3, 4.7, -11.1], [-4.2, 3.0, 0.6], [5.0, 0.1, 1.6], [-6.4, 2.0, 3.4], [-5.1, 4.1, -5.7], [26.5, -7.6, 12.8], [9.4, -6.5, 5.4], [-2.5, -1.6, 3.1], [-0.9, 0.2, 1.4], [0.5, 0.3, 0.8], [0.3, -1.5, 0.1], [-3.0, -3.2, 0.4]],
 "work": [[0.0], [60.5], [0.0], [0.0], [0.0], [0.0], [0.0], [0.0], [0.0], [0.0], [0.0], [0.0], [0.0], [0.0], [0.0], [0.0], [0.0], [0.0], [0.0], [0.0], [0.0]]}

Sum of the work: 60.5 kcal/mol. Energy above the relaxed shape: 79.5 kcal/mol

C=C/C=C(/CO)C(=O)[S@@](C)=O:

{"atoms": ["C", "C", "C", "C", "C", "O", "C", "O", "S", "C", "O", "H", "H", "H", "H", "H", "H", "H", "H", "H", "H"],
 "positions": [[-0.115, -1.775, -3.527], [0.105, -1.426, -2.241], [-0.677, -0.401, -1.597], [-0.536, 0.124, -0.357], [-1.472, 1.144, 0.172], [-0.845, 2.15, 0.928], [0.57, -0.332, 0.51], [1.658, -0.779, 0.175], [0.38, -0.44, 2.36], [1.76, 0.661, 2.669], [-0.844, 0.258, 2.85], [-0.932, -1.314, -4.114], [0.446, -2.558, -4.053], [0.926, -1.912, -1.727], [-1.483, 0.015, -2.199], [-1.937, 1.626, -0.681], [-2.269, 0.651, 0.745], [-0.893, 1.827, 1.819], [1.891, 0.674, 3.737], [2.666, 0.22, 2.211], [1.588, 1.65, 2.306]],
 "displacements": [[0.028, 0.025, 0.001], [-0.02, 0.006, 0.026], [-0.029, -0.006, 0.016], [-0.026, 0.021, 0.007], [0.001, 0.004, 0.011], [-0.029, 0.009, 0.017], [-0.02, 0.025, 0.003], [0.007, 0.026, 0.026], [0.008, -0.008, -0.006], [-0.007, 0.002, -0.017], [0.003, -0.017, -0.004], [0.003, 0.012, -0.02], [0.019, 0.016, -0.034], [-0.004, -0.012, -0.005], [-0.014, 0.008, 0.002], [0.016, 0.011, 0.014], [-0.023, -0.013, -0.019], [-0.006, -0.017, -0.012], [0.017, -0.027, -0.03], [0.014, -0.009, -0.014], [0.048, 0.009, 0.027]],
 "forces": [[-14.2, 0.0, -9.1], [9.6, -11.9, -17.3], [-1.8, 8.4, 1.4], [20.0, -15.8, -3.4], [-19.2, 6.1, -2.0], [3.2, 4.6, -16.6], [25.4, -14.8, -1.0], [-24.8, 10.1, -1.9], [-5.7, 8.1, -3.7], [24.0, -20.2, -1.7], [-0.6, -1.6, 2.4], [12.7, -4.7, 10.1], [-3.2, 10.7, 11.1], [-4.2, 4.1, 4.1], [0.1, -2.4, 0.8], [-3.8, 1.6, -3.5], [4.0, 4.2, 0.4], [0.1, -4.9, 24.2], [-0.6, 0.4, 10.1], [-13.0, 5.3, 4.1], [-7.8, 12.4, -8.3]],
 "work": [[0.2], [0.4], [0.0], [0.4], [0.0], [0.2], [0.4], [0.0], [0.0], [0.1], [0.0], [0.1], [0.1], [0.0], [0.0], [0.0], [0.1], [0.1], [0.2], [0.1], [0.2]]}

Sum of the work: 2.8 kcal/mol. Energy above the relaxed shape: 2.8 kcal/mol

N#CCC(=O)O/N=C\c1ccc(N)cc1:

{"atoms": ["N", "C", "C", "C", "O", "O", "N", "C", "C", "C", "C", "C", "N", "C", "C", "H", "H", "H", "H", "H", "H", "H", "H", "H"],
 "positions": [[0.365, -1.734, 2.857], [1.07, -0.894, 3.391], [1.576, 0.381, 3.81], [1.639, 1.396, 2.859], [2.089, 2.596, 3.318], [1.144, 1.086, 1.673], [1.357, 2.179, 0.649], [0.765, 1.874, -0.484], [0.026, 0.797, -1.056], [-0.089, -0.417, -0.262], [-0.755, -1.429, -1.069], [-1.332, -1.247, -2.025], [-2.21, -2.454, -2.836], [-1.096, -0.027, -2.731], [-0.407, 0.9, -2.288], [2.545, -0.113, 3.926], [1.219, 0.679, 4.792], [0.96, 2.637, -1.253], [-0.008, -0.625, 0.72], [-1.264, -2.408, -0.479], [-2.586, -2.983, -2.26], [-2.806, -1.963, -3.687], [-1.606, 0.078, -4.027], [-0.473, 1.743, -2.852]],
 "displacements": [[0.045, 0.083, -0.004], [0.201, -0.017, 0.142], [0.015, 0.075, 0.061], [0.013, -0.093, 0.067], [0.074, 0.034, 0.183], [-0.064, -0.038, 0.112], [0.008, -0.013, 0.028], [-0.032, -0.021, 0.014], [-0.027, 0.045, -0.043], [0.101, 0.039, 0.079], [0.165, 0.034, -0.125], [0.109, 0.06, 0.208], [-0.082, -0.114, 0.011], [0.103, 0.081, 0.182], [0.057, 0.006, 0.021], [-0.043, -0.155, -0.076], [0.135, 0.025, 0.129], [0.035, -0.078, -0.055], [-0.194, -0.004, 0.068], [-0.173, -0.022, -0.074], [-0.052, 0.036, -0.032], [-0.061, 0.109, -0.094], [-0.023, 0.049, -0.112], [-0.185, -0.072, -0.003]],
 "forces": [[84.5, 76.0, 59.5], [-146.2, -95.3, -79.6], [30.1, -94.7, 62.0], [47.0, 220.0, 12.8], [-54.5, -146.4, -71.7], [8.1, 21.3, -24.8], [-19.6, -21.1, -14.2], [31.6, 39.9, 20.6], [69.8, -54.2, 200.2], [-44.4, 20.7, -156.4], [174.6, -150.9, 512.8], [-271.5, 32.7, -506.9], [135.1, 259.2, -183.0], [-163.3, -163.0, -199.8], [31.0, 91.2, -13.7], [29.3, 35.0, 15.7], [0.8, 2.3, -3.7], [4.0, 5.0, 17.7], [23.1, -0.3, 66.7], [53.5, 48.8, -22.5], [-117.9, -135.0, 152.2], [39.5, -44.7, 82.4], [34.1, -8.5, 98.1], [21.3, 62.0, -24.7]],
 "work": [[-4.9], [19.5], [1.4], [9.5], [11.1], [2.1], [0.1], [0.8], [6.5], [8.0], [20.2], [66.5], [21.3], [33.2], [-1.0], [3.9], [0.2], [0.6], [0.0], [4.3], [1.8], [7.5], [6.1], [4.2]]}

Sum of the work: 222.9 kcal/mol. Energy above the relaxed shape: 224.6 kcal/mol